Calculated conformers (gas phase, atoms numbered as in the SMILES, hydrogens last, ±0.004 eV):

O=C(CCO)c1ccc(/C=N\O)cc1

| conformer | shape | energy above the lowest (eV) |
| --- | --- | --- |
| 1 | O1-C2-C3-C4 3°; C2-C3-C4-O5 -64°; C3-C4-O5-H19 67°; O1-C2-C6-C7 -3°; C8-C9-C10-N11 -179°; hydrogen bond O5-H···O1 2.15 Å | 0.000 |
| 2 | O1-C2-C3-C4 3°; C2-C3-C4-O5 -64°; C3-C4-O5-H19 68°; O1-C2-C6-C7 178°; C8-C9-C10-N11 178°; hydrogen bond O5-H···O1 2.16 Å | 0.007 |
| 3 | O1-C2-C3-C4 0°; C2-C3-C4-O5 -179°; C3-C4-O5-H19 -179°; O1-C2-C6-C7 -178°; C8-C9-C10-N11 0° | 0.105 |
| 4 | O1-C2-C3-C4 0°; C2-C3-C4-O5 -180°; C3-C4-O5-H19 -179°; O1-C2-C6-C7 1°; C8-C9-C10-N11 -2° | 0.111 |

O=C(CCO)c1ccc2c(c1O)CCC[C@@H]2Nc1cnno1

| conformer | shape | energy above the lowest (eV) |
| --- | --- | --- |
| 1 | O1-C2-C3-C4 3°; C2-C3-C4-O5 -65°; C3-C4-O5-H27 68°; O1-C2-C6-C7 179°; C10-C11-O12-H30 -180°; hydrogen bond O5-H···O1 2.17 Å; hydrogen bond O12-H···O1 1.69 Å | 0.000 |
| 2 | O1-C2-C3-C4 -2°; C2-C3-C4-O5 65°; C3-C4-O5-H27 -69°; O1-C2-C6-C7 -180°; C10-C11-O12-H30 179°; hydrogen bond O5-H···O1 2.19 Å; hydrogen bond O12-H···O1 1.68 Å | 0.003 |
| 3 | O1-C2-C3-C4 -1°; C2-C3-C4-O5 64°; C3-C4-O5-H27 -69°; O1-C2-C6-C7 -180°; C10-C11-O12-H30 179°; hydrogen bond O5-H···O1 2.18 Å; hydrogen bond O12-H···O1 1.68 Å | 0.018 |
| 4 | O1-C2-C3-C4 2°; C2-C3-C4-O5 177°; C3-C4-O5-H27 74°; O1-C2-C6-C7 -180°; C10-C11-O12-H30 179°; hydrogen bond O12-H···O1 1.68 Å | 0.104 |
| 5 | O1-C2-C3-C4 85°; C2-C3-C4-O5 72°; C3-C4-O5-H27 -72°; O1-C2-C6-C7 -177°; C10-C11-O12-H30 179°; hydrogen bond O12-H···O1 1.66 Å | 0.118 |